# Effects of one substituent (calculated, gas phase, 298.15 K, machine-learned potential, ±2 kJ/mol)

## Bond dissociation enthalpy

| substituent | molecule | product | bond dissociation enthalpy (kJ/mol) |
| --- | --- | --- | --- |
| methoxycarbonyl | COC(=O)c1cccc(S(=O)(=O)NCCN)c1 | COC(=O)c1cccc(S(=O)(=O)[N]CCN)c1 + [H] | 429.5 |
| trifluoromethyl | NCCNS(=O)(=O)c1cccc(C(F)(F)F)c1 | NCC[N]S(=O)(=O)c1cccc(C(F)(F)F)c1 + [H] | 430.7 |
| acetamido | CC(=O)Nc1cccc(S(=O)(=O)NCCN)c1 | CC(=O)Nc1cccc(S(=O)(=O)[N]CCN)c1 + [H] | 433.7 |
| amino | NCCNS(=O)(=O)c1cccc(N)c1 | NCC[N]S(=O)(=O)c1cccc(N)c1 + [H] | 431.9 |
| ethyl | CCc1cccc(S(=O)(=O)NCCN)c1 | CCc1cccc(S(=O)(=O)[N]CCN)c1 + [H] | 432.4 |
| chloro | NCCNS(=O)(=O)c1cccc(Cl)c1 | NCC[N]S(=O)(=O)c1cccc(Cl)c1 + [H] | 430.6 |
| cyano | N#Cc1cccc(S(=O)(=O)NCCN)c1 | N#Cc1cccc(S(=O)(=O)[N]CCN)c1 + [H] | 436.0 |
| acetoxy | CC(=O)Oc1cccc(S(=O)(=O)NCCN)c1 | CC(=O)Oc1cccc(S(=O)(=O)[N]CCN)c1 + [H] | 435.4 |
| bromo | NCCNS(=O)(=O)c1cccc(Br)c1 | NCC[N]S(=O)(=O)c1cccc(Br)c1 + [H] | 430.7 |
| cyclopropyl | NCCNS(=O)(=O)c1cccc(C2CC2)c1 | NCC[N]S(=O)(=O)c1cccc(C2CC2)c1 + [H] | 437.1 |
| aminomethyl | NCCNS(=O)(=O)c1cccc(CN)c1 | NCC[N]S(=O)(=O)c1cccc(CN)c1 + [H] | 433.7 |
| dimethylamino | CN(C)c1cccc(S(=O)(=O)NCCN)c1 | CN(C)c1cccc(S(=O)(=O)[N]CCN)c1 + [H] | 433.4 |
| hydroxy | NCCNS(=O)(=O)c1cccc(O)c1 | NCC[N]S(=O)(=O)c1cccc(O)c1 + [H] | 432.2 |
| vinyl | C=Cc1cccc(S(=O)(=O)NCCN)c1 | C=Cc1cccc(S(=O)(=O)[N]CCN)c1 + [H] | 431.1 |
| carboxy | NCCNS(=O)(=O)c1cccc(C(=O)O)c1 | NCC[N]S(=O)(=O)c1cccc(C(=O)O)c1 + [H] | 428.8 |
| methylthio | CSc1cccc(S(=O)(=O)NCCN)c1 | CSc1cccc(S(=O)(=O)[N]CCN)c1 + [H] | 427.7 |
| hydroxymethyl | NCCNS(=O)(=O)c1cccc(CO)c1 | NCC[N]S(=O)(=O)c1cccc(CO)c1 + [H] | 428.2 |
| isopropyl | CC(C)c1cccc(S(=O)(=O)NCCN)c1 | CC(C)c1cccc(S(=O)(=O)[N]CCN)c1 + [H] | 428.6 |
| acetyl | CC(=O)c1cccc(S(=O)(=O)NCCN)c1 | CC(=O)c1cccc(S(=O)(=O)[N]CCN)c1 + [H] | 428.5 |
| nitro | NCCNS(=O)(=O)c1cccc([N+](=O)[O-])c1 | NCC[N]S(=O)(=O)c1cccc([N+](=O)[O-])c1 + [H] | 435.5 |

| substituent | molecule | product | bond dissociation enthalpy (kJ/mol) |
| --- | --- | --- | --- |
| methylthio | CSCC(C)CC(F)(F)F | CSC[C](C)CC(F)(F)F + [H] | 396.2 |
| fluoro | CC(CF)CC(F)(F)F | C[C](CF)CC(F)(F)F + [H] | 407.8 |
| tert-butyl | CC(CC(C)(C)C)CC(F)(F)F | C[C](CC(C)(C)C)CC(F)(F)F + [H] | 396.5 |
| methoxy | COCC(C)CC(F)(F)F | COC[C](C)CC(F)(F)F + [H] | 408.3 |
| methyl | CCC(C)CC(F)(F)F | CC[C](C)CC(F)(F)F + [H] | 402.3 |
| vinyl | C=CCC(C)CC(F)(F)F | C=CC[C](C)CC(F)(F)F + [H] | 405.1 |
| cyano | CC(CC#N)CC(F)(F)F | C[C](CC#N)CC(F)(F)F + [H] | 409.2 |
| dimethylamino | CC(CN(C)C)CC(F)(F)F | C[C](CN(C)C)CC(F)(F)F + [H] | 402.4 |
| methylsulfonyl | CC(CC(F)(F)F)CS(C)(=O)=O | C[C](CC(F)(F)F)CS(C)(=O)=O + [H] | 392.9 |
| mercapto | CC(CS)CC(F)(F)F | C[C](CS)CC(F)(F)F + [H] | 403.2 |
| trifluoromethyl | CC(CC(F)(F)F)CC(F)(F)F | C[C](CC(F)(F)F)CC(F)(F)F + [H] | 403.7 |
| H | CC(C)CC(F)(F)F | C[C](C)CC(F)(F)F + [H] | 402.2 |
| methoxycarbonyl | COC(=O)CC(C)CC(F)(F)F | COC(=O)C[C](C)CC(F)(F)F + [H] | 406.6 |
| isopropyl | CC(C)CC(C)CC(F)(F)F | C[C](CC(C)C)CC(F)(F)F + [H] | 400.3 |
| carbamoyl | CC(CC(N)=O)CC(F)(F)F | C[C](CC(N)=O)CC(F)(F)F + [H] | 405.1 |
| hydroxymethyl | CC(CCO)CC(F)(F)F | C[C](CCO)CC(F)(F)F + [H] | 400.9 |
| bromo | CC(CBr)CC(F)(F)F | C[C](CBr)CC(F)(F)F + [H] | 393.9 |
| aminomethyl | CC(CCN)CC(F)(F)F | C[C](CCN)CC(F)(F)F + [H] | 401.6 |
| amino | CC(CN)CC(F)(F)F | C[C](CN)CC(F)(F)F + [H] | 405.6 |
| chloro | CC(CCl)CC(F)(F)F | C[C](CCl)CC(F)(F)F + [H] | 403.1 |

## Proton affinity

| substituent | molecule | product | proton affinity (kJ/mol) |
| --- | --- | --- | --- |
| H | CS(=O)c1ccno1 | CS(=O)c1cc[nH+]o1 | 831.8 |
| 4-(trifluoromethyl)phenyl | CS(=O)c1cc(-c2ccc(C(F)(F)F)cc2)no1 | CS(=O)c1cc(-c2ccc(C(F)(F)F)cc2)[nH+]o1 | 848.4 |
| vinyl | C=Cc1cc(S(C)=O)on1 | C=Cc1cc(S(C)=O)o[nH+]1 | 856.8 |
| propargyl | C#CCc1cc(S(C)=O)on1 | C#CCc1cc(S(C)=O)o[nH+]1 | 861.1 |
| phenyl | CS(=O)c1cc(-c2ccccc2)no1 | CS(=O)c1cc(-c2ccccc2)[nH+]o1 | 871.9 |
| tert-butyl | CS(=O)c1cc(C(C)(C)C)no1 | CS(=O)c1cc(C(C)(C)C)[nH+]o1 | 874.3 |
| 4-chlorophenyl | CS(=O)c1cc(-c2ccc(Cl)cc2)no1 | CS(=O)c1cc(-c2ccc(Cl)cc2)[nH+]o1 | 862.1 |